Reaction enthalpies from bond strengths, calculated (isolated molecules, 298.15 K, bond dissociation enthalpies in kJ/mol, machine-learned potential, ±2 kJ/mol):

C=COC(=O)CS(C)=O + chlorine (ClCl) → C=COC(=O)CS(=O)CCl + hydrogen chloride (Cl): ΔH -102.8 kJ/mol
  broken: C-H in C=COC(=O)CS(C)=O 426.8, Cl-Cl in chlorine (ClCl) 242.0
  formed: C-Cl in C=COC(=O)CS(=O)CCl 340.5, H-Cl in hydrogen chloride (Cl) 431.1

CCCCCCCC1CC1 + chlorine (ClCl) → chlorocyclopropane (ClC1CC1) + CCCCCCCCl: ΔH -89.2 kJ/mol
  broken: C-C in CCCCCCCC1CC1 409.5, Cl-Cl in chlorine (ClCl) 242.0
  formed: C-Cl in chlorocyclopropane (ClC1CC1) 383.8, C-Cl in CCCCCCCCl 356.9

Oc1cccc(CCCl)c1 + hydrogen sulfide (S) → Oc1cccc(S)c1 + chloroethane (CCCl): ΔH 18.6 kJ/mol
  broken: C-C in Oc1cccc(CCCl)c1 429.8, S-H in hydrogen sulfide (S) 380.5
  formed: C-S in Oc1cccc(S)c1 367.0, C-H in chloroethane (CCCl) 424.7